# Conformers, calculated (isolated molecules, atoms numbered as in the SMILES, hydrogens last, from a machine-learned potential, ±0.1 kcal/mol)

## COc1cc(OC)cc(N(C)C)c1

conformer: shape | relative energy (kcal/mol)
1: C1-O2-C3-C4 -179°; C4-C5-O6-C7 0°; C8-C9-N10-C11 160° | 0.00
2: C1-O2-C3-C4 -179°; C4-C5-O6-C7 -1°; C8-C9-N10-C11 -4° | 0.23
3: C1-O2-C3-C4 0°; C4-C5-O6-C7 0°; C8-C9-N10-C11 18° | 0.40
4: C1-O2-C3-C4 -179°; C4-C5-O6-C7 180°; C8-C9-N10-C11 -18° | 0.76

## C1CC[C@H](NC[C@@]23CCCC[C@@H]2CCCC3)SC1

1: C3-C4-N5-C6 71°; C4-N5-C6-C7 179°; N5-C6-C7-C8 176° | 0.00
2: C3-C4-N5-C6 163°; C4-N5-C6-C7 174°; N5-C6-C7-C8 -69° | 1.14
3: C3-C4-N5-C6 80°; C4-N5-C6-C7 -167°; N5-C6-C7-C8 -69° | 1.40
4: C3-C4-N5-C6 174°; C4-N5-C6-C7 -126°; N5-C6-C7-C8 57° | 4.96
5: C3-C4-N5-C6 -66°; C4-N5-C6-C7 170°; N5-C6-C7-C8 175° | 5.55

## CC(=O)[C@H]1COC(=O)[C@H]1C(C)(C)C

1: C1-C2-C4-C5 -43°; C7-C9-C10-C11 -67° | 0.00
2: C1-C2-C4-C5 116°; C7-C9-C10-C11 175° | 2.25
3: C1-C2-C4-C5 -14°; C7-C9-C10-C11 52° | 4.01

## CC(=O)[C@H]1COC(=O)[C@@H]1C(C)(C)C

1: C1-C2-C4-C5 97°; C7-C9-C10-C11 -50° | 0.00
2: C1-C2-C4-C5 168°; C7-C9-C10-C11 179° | 1.10
3: C1-C2-C4-C5 180°; C7-C9-C10-C11 -59° | 1.32
4: C1-C2-C4-C5 -55°; C7-C9-C10-C11 60° | 1.66
5: C1-C2-C4-C5 78°; C7-C9-C10-C11 -59° | 1.71

## NC(=O)c1cscc1F

1: H10-N1-C2-O3 2°; N1-C2-C4-C5 -180° | 0.00
2: H10-N1-C2-O3 -10°; N1-C2-C4-C5 32° | 4.13

13
NC(=O)c1cscc1F conformer 1, 0.00 kcal/mol
N -0.5681 2.1299 -0.3194
C -0.7344 0.9348 -0.9351
O -1.3496 0.8082 -1.9776
C -0.1115 -0.2409 -0.2648
C -0.2155 -1.4922 -0.8109
S 0.5650 -2.6799 0.1230
C 1.0679 -1.5397 1.2957
C 0.6323 -0.3015 0.9466
F 0.8851 0.7882 1.6923
H -1.0021 2.9315 -0.7376
H -0.0851 2.2148 0.5539
H -0.7253 -1.7349 -1.7275
H 1.6414 -1.8184 2.1614

13
NC(=O)c1cscc1F conformer 2, 4.13 kcal/mol
N 0.4300 -2.2322 0.4885
C 0.4632 -1.2917 -0.5059
O 0.8189 -1.5423 -1.6374
C 0.0912 0.0821 -0.0731
C 0.3221 0.6081 1.1711
S -0.1554 2.2407 1.2858
C -0.6987 2.2701 -0.3359
C -0.4947 1.0611 -0.9249
F -0.8461 0.8007 -2.1777
H 0.5762 -3.1814 0.1922
H -0.1624 -2.0839 1.2840
H 0.7956 0.1212 2.0068
H -1.1400 3.1475 -0.7736

## C=Cc1ccccc1CCCO

1: C1-C2-C3-C4 -30°; C7-C8-C9-C10 103°; C8-C9-C10-C11 -60°; C9-C10-C11-O12 -60°; C10-C11-O12-H26 178° | 0.00
2: C1-C2-C3-C4 -28°; C7-C8-C9-C10 -96°; C8-C9-C10-C11 62°; C9-C10-C11-O12 60°; C10-C11-O12-H26 179° | 0.40
3: C1-C2-C3-C4 -31°; C7-C8-C9-C10 110°; C8-C9-C10-C11 -48°; C9-C10-C11-O12 -58°; C10-C11-O12-H26 83° | 0.60
4: C1-C2-C3-C4 -30°; C7-C8-C9-C10 101°; C8-C9-C10-C11 179°; C9-C10-C11-O12 62°; C10-C11-O12-H26 179° | 0.75
5: C1-C2-C3-C4 -29°; C7-C8-C9-C10 102°; C8-C9-C10-C11 -179°; C9-C10-C11-O12 61°; C10-C11-O12-H26 65° | 0.95